# Conformers, computed (gas phase, atoms numbered as in the SMILES, hydrogens last, ±0.4 kJ/mol)

## CC(=O)Oc1cc2cccc(C(N)=O)c2[nH]1

conformer: shape | energy above the lowest (kJ/mol)
1: C1-C2-O4-C5 180°; C2-O4-C5-C6 2°; C10-C11-C12-N13 -7°; C11-C12-N13-H24 -173°; hydrogen bond N16-H···O14 2.10 Å | 0.00
2: C1-C2-O4-C5 179°; C2-O4-C5-C6 -177°; C10-C11-C12-N13 9°; C11-C12-N13-H24 171°; hydrogen bond N16-H···O3 2.10 Å; hydrogen bond N16-H···O14 2.14 Å | 2.90
3: C1-C2-O4-C5 0°; C2-O4-C5-C6 92°; C10-C11-C12-N13 7°; C11-C12-N13-H24 173°; hydrogen bond N16-H···O14 2.09 Å | 16.33
4: C1-C2-O4-C5 178°; C2-O4-C5-C6 -173°; C10-C11-C12-N13 -156°; C11-C12-N13-H24 30°; hydrogen bond N16-H···O3 2.04 Å | 16.41

## CC(=O)Oc1cc2cccc(C)c2[nH]1

1: C1-C2-O4-C5 179°; C2-O4-C5-C6 178°; hydrogen bond N14-H···O3 2.03 Å | 0.00
2: C1-C2-O4-C5 180°; C2-O4-C5-C6 -1° | 10.56
3: C1-C2-O4-C5 -2°; C2-O4-C5-C6 87° | 19.75

## CC(=O)Oc1cc2cccc(CO)c2[nH]1

1: C1-C2-O4-C5 178°; C2-O4-C5-C6 -157°; C10-C11-C12-O13 135°; C11-C12-O13-H25 -59°; hydrogen bond N15-H···O3 2.13 Å | 0.00
2: C1-C2-O4-C5 -178°; C2-O4-C5-C6 2°; C10-C11-C12-O13 135°; C11-C12-O13-H25 -60° | 1.98
3: C1-C2-O4-C5 -178°; C2-O4-C5-C6 6°; C10-C11-C12-O13 143°; C11-C12-O13-H25 -179°; hydrogen bond N15-H···O13 2.23 Å | 7.72

## CC(=O)Oc1cc2cccc(O)c2[nH]1

1: C1-C2-O4-C5 -180°; C2-O4-C5-C6 180°; C10-C11-O12-H22 0°; hydrogen bond N14-H···O3 2.05 Å | 0.00
2: C1-C2-O4-C5 180°; C2-O4-C5-C6 1°; C10-C11-O12-H22 1° | 3.85
3: C1-C2-O4-C5 180°; C2-O4-C5-C6 -179°; C10-C11-O12-H22 -177°; hydrogen bond N14-H···O3 1.99 Å | 11.52
4: C1-C2-O4-C5 0°; C2-O4-C5-C6 -87°; C10-C11-O12-H22 -1° | 18.14
5: C1-C2-O4-C5 180°; C2-O4-C5-C6 1°; C10-C11-O12-H22 -178° | 19.87

## CC(=O)Oc1cc2cccc(OC(C)=O)c2[nH]1

1: C1-C2-O4-C5 -178°; C2-O4-C5-C6 162°; C10-C11-O12-C13 -132°; C11-O12-C13-C14 177°; hydrogen bond N17-H···O3 2.07 Å; hydrogen bond N17-H···O15 2.22 Å | 0.00
2: C1-C2-O4-C5 -180°; C2-O4-C5-C6 4°; C10-C11-O12-C13 138°; C11-O12-C13-C14 -175°; hydrogen bond N17-H···O15 2.08 Å | 1.00
3: C1-C2-O4-C5 -180°; C2-O4-C5-C6 179°; C10-C11-O12-C13 55°; C11-O12-C13-C14 179°; hydrogen bond N17-H···O3 2.04 Å | 4.00
4: C1-C2-O4-C5 179°; C2-O4-C5-C6 0°; C10-C11-O12-C13 59°; C11-O12-C13-C14 -179° | 9.40
5: C1-C2-O4-C5 -180°; C2-O4-C5-C6 -1°; C10-C11-O12-C13 -53°; C11-O12-C13-C14 180° | 9.47

## CC(=O)Oc1cc2cccc(S(C)(=O)=O)c2[nH]1

1: C1-C2-O4-C5 178°; C2-O4-C5-C6 0°; C10-C11-S12-C13 87°; hydrogen bond N17-H···O14 2.15 Å | 0.00
2: C1-C2-O4-C5 178°; C2-O4-C5-C6 180°; C10-C11-S12-C13 -91°; hydrogen bond N17-H···O3 2.08 Å; hydrogen bond N17-H···O14 2.21 Å | 1.69